# Calculated conformers (isolated molecules, atoms numbered as in the SMILES, hydrogens last, ±0.4 kJ/mol)

## CO[C@](O)(Cc1ccncc1)c1ccc(F)cc1

| conformer | shape | energy above the lowest (kJ/mol) |
| --- | --- | --- |
| 1 | C1-O2-C3-O4 -54°; O2-C3-O4-H22 -66°; O2-C3-C5-C6 67°; C3-C5-C6-C7 -84°; O2-C3-C12-C13 40° | 0.00 |
| 2 | C1-O2-C3-O4 -57°; O2-C3-O4-H22 -63°; O2-C3-C5-C6 -63°; C3-C5-C6-C7 -100°; O2-C3-C12-C13 -148° | 2.87 |
| 3 | C1-O2-C3-O4 -59°; O2-C3-O4-H22 -60°; O2-C3-C5-C6 -179°; C3-C5-C6-C7 -87°; O2-C3-C12-C13 41° | 3.52 |
| 4 | C1-O2-C3-O4 -58°; O2-C3-O4-H22 -59°; O2-C3-C5-C6 -177°; C3-C5-C6-C7 -87°; O2-C3-C12-C13 -142° | 3.57 |
| 5 | C1-O2-C3-O4 -55°; O2-C3-O4-H22 83°; O2-C3-C5-C6 -64°; C3-C5-C6-C7 81°; O2-C3-C12-C13 27° | 7.41 |

## COC(=O)C[C@H](/C=N/O)Oc1ncncc1C

| conformer | shape | energy above the lowest (kJ/mol) |
| --- | --- | --- |
| 1 | C1-O2-C3-O4 1°; O2-C3-C5-C6 -162°; C3-C5-C6-C7 -174°; C5-C6-C7-N8 4°; C7-N8-O9-H25 -180° | 0.00 |
| 2 | C1-O2-C3-O4 1°; O2-C3-C5-C6 49°; C3-C5-C6-C7 177°; C5-C6-C7-N8 6°; C7-N8-O9-H25 180° | 2.20 |
| 3 | C1-O2-C3-O4 0°; O2-C3-C5-C6 164°; C3-C5-C6-C7 -72°; C5-C6-C7-N8 0°; C7-N8-O9-H25 -179° | 2.49 |
| 4 | C1-O2-C3-O4 -3°; O2-C3-C5-C6 -30°; C3-C5-C6-C7 -65°; C5-C6-C7-N8 2°; C7-N8-O9-H25 180° | 5.18 |

## N#CC[C@H]1C=CCOO1

| conformer | shape | energy above the lowest (kJ/mol) |
| --- | --- | --- |
| 1 | C2-C3-C4-C5 59° | 0.00 |
| 2 | C2-C3-C4-C5 171° | 4.08 |
| 3 | C2-C3-C4-C5 -53° | 5.91 |
| 4 | C2-C3-C4-C5 -48° | 7.97 |
| 5 | C2-C3-C4-C5 175° | 8.23 |

## COC(=O)c1noc(OC)n1

| conformer | shape | energy above the lowest (kJ/mol) |
| --- | --- | --- |
| 1 | C1-O2-C3-O4 0°; O2-C3-C5-N6 -1°; O7-C8-O9-C10 180° | 0.00 |
| 2 | C1-O2-C3-O4 0°; O2-C3-C5-N6 179°; O7-C8-O9-C10 180° | 2.81 |
| 3 | C1-O2-C3-O4 0°; O2-C3-C5-N6 0°; O7-C8-O9-C10 0° | 11.95 |
| 4 | C1-O2-C3-O4 0°; O2-C3-C5-N6 -180°; O7-C8-O9-C10 0° | 13.14 |

## N#CCC[C@H](C#N)c1ccccc1

| conformer | shape | energy above the lowest (kJ/mol) |
| --- | --- | --- |
| 1 | C2-C3-C4-C5 57°; C3-C4-C5-C6 -180°; C4-C5-C8-C9 -102° | 0.00 |
| 2 | C2-C3-C4-C5 -62°; C3-C4-C5-C6 -60°; C4-C5-C8-C9 92° | 0.92 |
| 3 | C2-C3-C4-C5 178°; C3-C4-C5-C6 62°; C4-C5-C8-C9 -74° | 3.41 |
| 4 | C2-C3-C4-C5 -177°; C3-C4-C5-C6 -57°; C4-C5-C8-C9 -85° | 5.34 |

## C[C@H](c1ncccn1)[C@H]1CC[C@H]2CCS[C@H]2O1

| conformer | shape | energy above the lowest (kJ/mol) |
| --- | --- | --- |
| 1 | C1-C2-C3-N4 110°; C1-C2-C9-C10 179°; C2 on C9 equatorial; C13 on C12 axial; S15 on C16 equatorial | 0.00 |
| 2 | C1-C2-C3-N4 -6°; C1-C2-C9-C10 -58°; C2 on C9 equatorial; C13 on C12 axial; S15 on C16 equatorial | 4.51 |
| 3 | C1-C2-C3-N4 122°; C1-C2-C9-C10 51°; C2 on C9 equatorial; C13 on C12 axial; S15 on C16 equatorial | 8.02 |
| 4 | C1-C2-C3-N4 119°; C1-C2-C9-C10 179°; C2 on C9 axial; C13 on C12 equatorial; S15 on C16 axial | 13.36 |